## Bonds broken and formed, computed (isolated molecules, 298.15 K, bond dissociation enthalpies in kJ/mol, ±2 kJ/mol)

O=[N+]([O-])c1ccc(CO)s1 + C -> COCc1ccc([N+](=O)[O-])s1 + [H][H]: ΔH 91 kJ/mol
  broken: O-H in O=[N+]([O-])c1ccc(CO)s1 444, C-H in C 438
  formed: O-C in COCc1ccc([N+](=O)[O-])s1 356, H-H in [H][H] 435